**Electron affinities of radicals, computed (isolated molecules, 298.15 K, ±0.5 kcal/mol)**

radical	anion	electron affinity (kcal/mol)
COC(=O)O[CH]S(C)=O	COC(=O)O[CH-]S(C)=O	45.0
[CH2]S(=O)COC(=O)OC	[CH2-]S(=O)COC(=O)OC	48.6
[NH]Cc1nccc(N)n1	[NH-]Cc1nccc(N)n1	20.6
[NH]c1ccnc(CN)n1	[NH-]c1ccnc(CN)n1	63.7
O=C[CH]C(=O)Nc1cccc(F)c1	O=C[CH-]C(=O)Nc1cccc(F)c1	77.1
O=CCC(=O)[N]c1cccc(F)c1	O=CCC(=O)[N-]c1cccc(F)c1	75.9
CCc1cccc(C[NH])c1	CCc1cccc(C[NH-])c1	22.6
[C]#CCCN(C=O)CO	[C-]#CCCN(C=O)CO	85.2
C#CCCN(C=O)C[O]	C#CCCN(C=O)C[O-]	66.5
[CH2]C(=O)Oc1ccc2ccc(C(C)=O)nc2c1	[CH2-]C(=O)Oc1ccc2ccc(C(C)=O)nc2c1	58.2
[CH2]C(=O)c1ccc2ccc(OC(C)=O)cc2n1	[CH2-]C(=O)c1ccc2ccc(OC(C)=O)cc2n1	50.2
[C]#Cc1cnccc1F	[C-]#Cc1cnccc1F	81.4
[C]#CC=COC(C=C)NC(C)=O	[C-]#CC=COC(C=C)NC(C)=O	77.2
C#CC=COC(C=C)[N]C(C)=O	C#CC=COC(C=C)[N-]C(C)=O	77.0
C#CC=COC(C=C)NC([CH2])=O	C#CC=COC(C=C)NC([CH2-])=O	49.7
FC1C[N]1	FC1C[N-]1	39.4